# Electron affinities of radicals, computed (isolated molecules, 298.15 K, from a machine-learned potential, ±0.5 kcal/mol)

radical	anion	electron affinity (kcal/mol)
CC(=O)NC1CC1[CH]C#N	CC(=O)NC1CC1[CH-]C#N	40.9
CC(C)(C)C1C[C]1C#N	CC(C)(C)C1C[C-]1C#N	42.8
CC(=O)[C]1CC1c1ccccc1	CC(=O)[C-]1CC1c1ccccc1	45.0
[CH2]C(=O)NC1CC1c1ccc(C(F)(F)F)cc1	[CH2-]C(=O)NC1CC1c1ccc(C(F)(F)F)cc1	45.0
[CH2]C(=O)OC1CC1CC(C)=O	[CH2-]C(=O)OC1CC1CC(C)=O	46.4
[CH2]C(=O)C1CC1c1ccccc1	[CH2-]C(=O)C1CC1c1ccccc1	46.7
[CH2]C(=O)NC1CC1CC#N	[CH2-]C(=O)NC1CC1CC#N	46.9
[CH2]C(=O)CC1CC1OC(C)=O	[CH2-]C(=O)CC1CC1OC(C)=O	47.5
CC(=O)[CH]C1CC1OC(C)=O	CC(=O)[CH-]C1CC1OC(C)=O	47.8
[CH2]C(=O)NC1CC1[N+](=O)[O-]	[CH2-]C(=O)NC1CC1[N+](=O)[O-]	48.3
[CH2]C(=O)OC1CC1C#N	[CH2-]C(=O)OC1CC1C#N	52.1
[CH2]S(=O)(=O)C1CC1CC(C)=O	[CH2-]S(=O)(=O)C1CC1CC(C)=O	52.5
[CH2]C(=O)OC1CC1c1ccc([N+](=O)[O-])cc1	[CH2-]C(=O)OC1CC1c1ccc([N+](=O)[O-])cc1	52.6
CC(=O)OC1C[C]1C#N	CC(=O)OC1C[C-]1C#N	54.8
CC(=O)[CH]C1CC1S(C)(=O)=O	CC(=O)[CH-]C1CC1S(C)(=O)=O	55.4
CC(=O)CC1C[C]1S(C)(=O)=O	CC(=O)CC1C[C-]1S(C)(=O)=O	56.1
[CH2]C(=O)CC1CC1S(C)(=O)=O	[CH2-]C(=O)CC1CC1S(C)(=O)=O	56.5
CC(=O)[N]C1CC1c1ccc(C(F)(F)F)cc1	CC(=O)[N-]C1CC1c1ccc(C(F)(F)F)cc1	65.6
CC(=O)[N]C1CC1CC#N	CC(=O)[N-]C1CC1CC#N	67.8
CC(=O)[N]C1CC1[N+](=O)[O-]	CC(=O)[N-]C1CC1[N+](=O)[O-]	73.3